## Bond dissociation enthalpy by substituent, computed (gas phase, 298.15 K, machine-learned potential, ±0.5 kcal/mol)

substituent: molecule, product, bond dissociation enthalpy (kcal/mol)
- ethyl: CCc1ccnc(Cl)n1, CCc1c[c]nc(Cl)n1 + [H], 107.5
- H: Clc1ncccn1, Clc1n[c]ccn1 + [H], 107.5
- vinyl: C=Cc1ccnc(Cl)n1, C=Cc1c[c]nc(Cl)n1 + [H], 107.7
- phenyl: Clc1nccc(-c2ccccc2)n1, Clc1n[c]cc(-c2ccccc2)n1 + [H], 107.7
- dimethylamino: CN(C)c1ccnc(Cl)n1, CN(C)c1c[c]nc(Cl)n1 + [H], 107.9
- 2-furyl: Clc1nccc(-c2ccco2)n1, Clc1n[c]cc(-c2ccco2)n1 + [H], 107.9
- ethynyl: C#Cc1ccnc(Cl)n1, C#Cc1c[c]nc(Cl)n1 + [H], 108.0
- acetyl: CC(=O)c1ccnc(Cl)n1, CC(=O)c1c[c]nc(Cl)n1 + [H], 108.0
- mercapto: Sc1ccnc(Cl)n1, Sc1c[c]nc(Cl)n1 + [H], 108.1
- methylsulfonyl: CS(=O)(=O)c1ccnc(Cl)n1, CS(=O)(=O)c1c[c]nc(Cl)n1 + [H], 108.2
- acetamido: CC(=O)Nc1ccnc(Cl)n1, CC(=O)Nc1c[c]nc(Cl)n1 + [H], 108.4
- methoxy: COc1ccnc(Cl)n1, COc1c[c]nc(Cl)n1 + [H], 108.8

- isopropyl: CC(C)Cc1cccc(ON=O)c1, CC(C)Cc1[c]ccc(ON=O)c1 + [H], 113.2
- ethyl: CCCc1cccc(ON=O)c1, CCCc1[c]ccc(ON=O)c1 + [H], 113.3
- methyl: CCc1cccc(ON=O)c1, CCc1[c]ccc(ON=O)c1 + [H], 113.3
- H: Cc1cccc(ON=O)c1, Cc1[c]ccc(ON=O)c1 + [H], 113.3
- fluoro: O=NOc1cccc(CF)c1, O=NOc1cc[c]c(CF)c1 + [H], 113.4
- carbamoyl: NC(=O)Cc1cccc(ON=O)c1, NC(=O)Cc1[c]ccc(ON=O)c1 + [H], 113.7
- acetoxy: CC(=O)OCc1cccc(ON=O)c1, CC(=O)OCc1[c]ccc(ON=O)c1 + [H], 113.7
- trifluoromethyl: O=NOc1cccc(CC(F)(F)F)c1, O=NOc1cc[c]c(CC(F)(F)F)c1 + [H], 113.9